# Computed enthalpies of isomers (isolated molecules, 298.15 K)

## C9H14O2 (±0.2 kcal/mol)

isomer,enthalpy above the lowest of these (kcal/mol)
C=C[C@H](O)C[C@@H](C=C)C(C)=O,0.0
C=C[C@H](O)C[C@H](C=C)C(C)=O,0.2

## C9H17O2P (±0.2 kcal/mol)

isomer,enthalpy above the lowest of these (kcal/mol)
C=C[C@H](OC)OC/C=C/P(C)C,0.0
C=C[C@H](OC)OC/C=C\P(C)C,0.7

## C15H22BNO2 (±0.3 kcal/mol)

isomer,enthalpy above the lowest of these (kcal/mol)
OB(O)[C@H]1CCCC[C@@H]2CC[C@@]21Cc1ccccn1,0.0
OB(O)[C@H]1CCCC[C@H]2CC[C@]21Cc1ccccn1,1.6
OB(O)[C@H]1CCCC[C@H]2CC[C@@]21Cc1ccccn1,5.4
OB(O)[C@H]1CCCC[C@@H]2CC[C@]21Cc1ccccn1,9.9

## C11H18O3Si (±0.7 kcal/mol)

isomer,enthalpy above the lowest of these (kcal/mol)
C#C[C@H]1CCO[C@H](C(=O)O[Si](C)(C)C)C1,0.0
CC(=O)O[C@H](Cc1ccco1)[Si](C)(C)C,0.1
C[Si](C)(C)CC(=O)C[C@H](O)c1ccco1,4.5

## C9H14FN3O4 (±0.3 kcal/mol)

isomer,enthalpy above the lowest of these (kcal/mol)
C[C@H]1C[C@H](C(=O)O)[C@@H](N(/C=N/O)C(=O)CF)N1,0.0
C[C@H]1C[C@H](C(=O)O)[C@@H](N(/C=N\O)C(=O)CF)N1,0.8
C[C@H]1C[C@H](C(=O)O)[C@H](N(/C=N\O)C(=O)CF)N1,2.0
C[C@H]1C[C@H](C(=O)O)[C@H](N(/C=N/O)C(=O)CF)N1,2.5

## C5H8ClNO (±0.4 kcal/mol)

isomer,enthalpy above the lowest of these (kcal/mol)
CC(=O)N/C(C)=C\Cl,0.0
CC[C@](O)(C#N)CCl,8.4
CC[C@H]1NC(=O)[C@@H]1Cl,8.6
NCC(=C=O)CCCl,25.4
C#CC[C@](N)(O)CCl,36.9
O=C[C@H]1CCN(Cl)C1,37.7

## C7H10O3 (±0.2 kcal/mol)

isomer,enthalpy above the lowest of these (kcal/mol)
C=C(C)CO/C=C/C(=O)O,0.0
C=C(C)CO/C=C\C(=O)O,4.0

## C3H4Cl2O2 (±0.3 kcal/mol)

isomer,enthalpy above the lowest of these (kcal/mol)
O=C(O)CC(Cl)Cl,0.0
O=C(O)[C@H](Cl)CCl,1.2
CC(=O)OC(Cl)Cl,9.9
O=C(CCl)OCCl,13.3
COC(=O)C(Cl)Cl,17.0